Reaction thermochemistry (calculated, gas phase, 298.15 K, machine-learned potential, ±0.02 eV):

reaction                           type                                            heat of reaction (eV)  Gibbs energy of reaction (eV)  log10 K
CCO + NCCB(O)O = NCC(CO)B(O)O + C  reverse of the exchange of groups with methane  -0.112                 -0.020                         0.3